Calculated electron affinities of radicals (gas phase, 298.15 K, ±0.6 kcal/mol)

radical: anion | electron affinity (kcal/mol)
O=C(O)[CH]NC(=O)NCCc1ccccc1: O=C(O)[CH-]NC(=O)NCCc1ccccc1 | 39.9
[CH2]C(=O)OCC#CCc1ccccc1: [CH2-]C(=O)OCC#CCc1ccccc1 | 44.4
[CH2]S(=O)CC(C=O)CC=C: C=CCC(C=O)CS([CH2-])=O | 47.7
C=CCC([CH]S(C)=O)C=O: C=CCC(C=O)[CH-]S(C)=O | 48.4
C=CC[C](C=O)CS(C)=O: C=CC[C-](C=O)CS(C)=O | 52.3
[CH2]C(=O)NCOc1cccc([N+](=O)[O-])c1: [CH2-]C(=O)NCOc1cccc([N+](=O)[O-])c1 | 53.5
[O]CC(O)CCF: [O-]CC(O)CCF | 58.6
[O]C(CO)CCF: [O-]C(CO)CCF | 63.0
[NH]C(=O)COC(=O)NCCc1ccccc1: [NH-]C(=O)COC(=O)NCCc1ccccc1 | 76.8
NC(=O)COC(=O)[N]CCc1ccccc1: NC(=O)COC(=O)[N-]CCc1ccccc1 | 76.8
O=C(O)CNC(=O)[N]CCc1ccccc1: O=C(O)CNC(=O)[N-]CCc1ccccc1 | 78.9
O=C(O)C[N]C(=O)NCCc1ccccc1: O=C(O)C[N-]C(=O)NCCc1ccccc1 | 79.3
CC(=O)[N]COc1cccc([N+](=O)[O-])c1: CC(=O)[N-]COc1cccc([N+](=O)[O-])c1 | 81.7
[O]C(=O)CNC(=O)NCCc1ccccc1: O=C([O-])CNC(=O)NCCc1ccccc1 | 92.2